# Calculated enthalpies of homolysis (isolated molecules, 298.15 K, machine-learned potential, ±0.02 eV)

## c1ncc(C2CO2)s1

bond	radicals formed	enthalpy of homolysis (eV)
C-H	c1ncc([C]2CO2)s1 + hydrogen atom, [H]	4.141
C-H	[CH]1OC1c1cncs1 + hydrogen atom, [H]	4.504
C-H	[c]1ncc(C2CO2)s1 + hydrogen atom, [H]	4.828
C-C	[c]1cncs1 + [CH]1CO1	4.929
C-H	[c]1ncsc1C1CO1 + hydrogen atom, [H]	4.977

## Nc1ccc(C=CB(O)O)cc1

bond	radicals formed	enthalpy of homolysis (eV)
N-H	[NH]c1ccc(C=CB(O)O)cc1 + hydrogen atom, [H]	3.863
C-H	Nc1ccc([C]=CB(O)O)cc1 + hydrogen atom, [H]	4.377
C-N	amino radical, [NH2] + OB(O)C=Cc1cc[c]cc1	4.548
C-H	Nc1ccc(C=[C]B(O)O)cc1 + hydrogen atom, [H]	4.555
C-H	Nc1c[c]c(C=CB(O)O)cc1 + hydrogen atom, [H]	4.857
C-H	Nc1[c]cc(C=CB(O)O)cc1 + hydrogen atom, [H]	4.913
O-H	Nc1ccc(C=CB([O])O)cc1 + hydrogen atom, [H]	5.006
C-C	Nc1cc[c]cc1 + [CH]=CB(O)O	5.043
C-B	[CH]=Cc1ccc(N)cc1 + O[B]O	5.070
B-O	Nc1ccc(C=C[B]O)cc1 + hydroxyl radical, [OH]	6.388

## C=CC(=O)OCc1ccc(C(F)(F)F)cc1

bond	radicals formed	enthalpy of homolysis (eV)
C-O	C=CC([O])=O + [CH2]c1ccc(C(F)(F)F)cc1	3.322
C-H	C=CC(=O)O[CH]c1ccc(C(F)(F)F)cc1 + hydrogen atom, [H]	3.739
C-O	C=C[C]=O + [O]Cc1ccc(C(F)(F)F)cc1	4.322
C-C	[CH2]OC(=O)C=C + FC(F)(F)c1cc[c]cc1	4.412
C-C	vinyl radical, [CH]=C + O=[C]OCc1ccc(C(F)(F)F)cc1	4.559
C-C	C=CC(=O)OCc1cc[c]cc1 + F[C](F)F	4.793
C-H	C=[C]C(=O)OCc1ccc(C(F)(F)F)cc1 + hydrogen atom, [H]	4.876
C-H	[CH]=CC(=O)OCc1ccc(C(F)(F)F)cc1 + hydrogen atom, [H]	4.878
C-H	C=CC(=O)OCc1[c]cc(C(F)(F)F)cc1 + hydrogen atom, [H]	4.919
C-H	C=CC(=O)OCc1c[c]c(C(F)(F)F)cc1 + hydrogen atom, [H]	4.952
C-F	C=CC(=O)OCc1ccc([C](F)F)cc1 + fluorine atom, [F]	5.157

## NCc1cc(OC(CC=NO)Cc2cn[nH]n2)c(C(F)F)o1

bond	radicals formed	enthalpy of homolysis (eV)
N-O	[N]=CCC(Cc1cn[nH]n1)Oc1cc(CN)oc1C(F)F + hydroxyl radical, [OH]	2.691
C-O	NCc1cc([O])c(C(F)F)o1 + ON=CC[CH]Cc1cn[nH]n1	2.826
C-N	amino radical, [NH2] + [CH2]c1cc(OC(CC=NO)Cc2cn[nH]n2)c(C(F)F)o1	3.077
C-C	NCc1cc(O[CH]Cc2cn[nH]n2)c(C(F)F)o1 + [CH2]C=NO	3.338
C-H	N[CH]c1cc(OC(CC=NO)Cc2cn[nH]n2)c(C(F)F)o1 + hydrogen atom, [H]	3.544
C-C	NCc1cc(O[CH]CC=NO)c(C(F)F)o1 + [CH2]c1cn[nH]n1	3.557
O-H	NCc1cc(OC(CC=N[O])Cc2cn[nH]n2)c(C(F)F)o1 + hydrogen atom, [H]	3.697
C-H	NCc1cc(OC([CH]C=NO)Cc2cn[nH]n2)c(C(F)F)o1 + hydrogen atom, [H]	3.890
C-H	NCc1cc(OC([CH]c2cn[nH]n2)CC=NO)c(C(F)F)o1 + hydrogen atom, [H]	4.052
C-H	NCc1cc(OC(CC=NO)Cc2cn[nH]n2)c([C](F)F)o1 + hydrogen atom, [H]	4.122
C-C	[CH2]C(Cc1cn[nH]n1)Oc1cc(CN)oc1C(F)F + [CH]=NO	4.251
C-H	NCc1cc(O[C](CC=NO)Cc2cn[nH]n2)c(C(F)F)o1 + hydrogen atom, [H]	4.263
N-H	[NH]Cc1cc(OC(CC=NO)Cc2cn[nH]n2)c(C(F)F)o1 + hydrogen atom, [H]	4.461
C-H	NCc1cc(OC(C[C]=NO)Cc2cn[nH]n2)c(C(F)F)o1 + hydrogen atom, [H]	4.580
N-H	NCc1cc(OC(CC=NO)CC2=N[N]N=C2)c(C(F)F)o1 + hydrogen atom, [H]	4.586
C-F	NCc1cc(OC(CC=NO)Cc2cn[nH]n2)c([CH]F)o1 + fluorine atom, [F]	4.588
C-C	[CH2]N + ON=CCC(Cc1cn[nH]n1)Oc1c[c]oc1C(F)F	4.613
C-O	NCc1c[c]c(C(F)F)o1 + [O]C(CC=NO)Cc1cn[nH]n1	4.682
C-C	NCc1cc(OC(CC=NO)Cc2cn[nH]n2)[c]o1 + F[CH]F	4.954
C-C	[CH2]C(CC=NO)Oc1cc(CN)oc1C(F)F + [c]1cn[nH]n1	4.963
C-H	NCc1[c]c(OC(CC=NO)Cc2cn[nH]n2)c(C(F)F)o1 + hydrogen atom, [H]	5.230
C-H	NCc1cc(OC(CC=NO)Cc2[c]n[nH]n2)c(C(F)F)o1 + hydrogen atom, [H]	5.247

## CC(=O)OC(=S)CS(C)=O

bond	radicals formed	enthalpy of homolysis (eV)
C-S	[CH2]C(=S)OC(C)=O + C[S]=O	1.721
C-S	CC(=O)OC(=S)C[S]=O + methyl radical, [CH3]	2.448
C-O	acetyl radical, C[C]=O + CS(=O)CC([O])=S	2.857
C-O	CC([O])=O + CS(=O)C[C]=S	3.697
C-H	CC(=O)OC(=S)[CH]S(C)=O + hydrogen atom, [H]	3.761
C-C	CC(=O)O[C]=S + [CH2]S(C)=O	3.823
C-C	methyl radical, [CH3] + CS(=O)CC(=S)O[C]=O	4.102
C-H	[CH2]C(=O)OC(=S)CS(C)=O + hydrogen atom, [H]	4.308
C-H	[CH2]S(=O)CC(=S)OC(C)=O + hydrogen atom, [H]	4.420

## CCC(C)(C)CNC(C)=O

bond	radicals formed	enthalpy of homolysis (eV)
C-C	CC[C](C)C + [CH2]NC(C)=O	3.530
C-C	ethyl radical, [CH2]C + C[C](C)CNC(C)=O	3.751
C-C	CCC(C)(C)CN[C]=O + methyl radical, [CH3]	3.824
C-C	CC[C](C)CNC(C)=O + methyl radical, [CH3]	3.826
C-C	methyl radical, [CH3] + [CH2]C(C)(C)CNC(C)=O	3.892
C-H	CCC(C)(C)[CH]NC(C)=O + hydrogen atom, [H]	4.103
C-N	CCC(C)(C)C[NH] + acetyl radical, C[C]=O	4.190
C-N	[CH2]C(C)(C)CC + CC([NH])=O	4.227
C-H	[CH2]C(=O)NCC(C)(C)CC + hydrogen atom, [H]	4.270
C-H	C[CH]C(C)(C)CNC(C)=O + hydrogen atom, [H]	4.289
C-H	[CH2]CC(C)(C)CNC(C)=O + hydrogen atom, [H]	4.364
C-H	[CH2]C(C)(CC)CNC(C)=O + hydrogen atom, [H]	4.434
N-H	CCC(C)(C)C[N]C(C)=O + hydrogen atom, [H]	4.625

## COC(=O)C(C)c1ccccc1

bond	radicals formed	enthalpy of homolysis (eV)
C-C	COC(=O)[CH]c1ccccc1 + methyl radical, [CH3]	3.202
C-C	CO[C]=O + C[CH]c1ccccc1	3.481
C-H	COC(=O)[C](C)c1ccccc1 + hydrogen atom, [H]	3.707
C-O	methyl radical, [CH3] + CC(C([O])=O)c1ccccc1	3.816
C-C	C[CH]C(=O)OC + phenyl radical, [c]1ccccc1	4.113
C-H	[CH2]OC(=O)C(C)c1ccccc1 + hydrogen atom, [H]	4.310
C-O	methoxy radical, C[O] + CC([C]=O)c1ccccc1	4.360
C-H	[CH2]C(C(=O)OC)c1ccccc1 + hydrogen atom, [H]	4.440
C-H	COC(=O)C(C)c1c[c]ccc1 + hydrogen atom, [H]	4.883
C-H	COC(=O)C(C)c1[c]cccc1 + hydrogen atom, [H]	4.891
C-H	COC(=O)C(C)c1cc[c]cc1 + hydrogen atom, [H]	4.896

## CC(=O)NC1CC(OC(C)=O)OC1=O

bond	radicals formed	enthalpy of homolysis (eV)
C-H	CC(=O)N[C]1CC(OC(C)=O)OC1=O + hydrogen atom, [H]	3.658
C-C	methyl radical, [CH3] + CC(=O)OC1CC(N[C]=O)C(=O)O1	3.899
C-N	CC([NH])=O + CC(=O)OC1C[CH]C(=O)O1	3.970
C-O	CC(=O)NC1C[CH]OC1=O + CC([O])=O	3.976
C-C	CC(=O)NC1CC(O[C]=O)OC1=O + methyl radical, [CH3]	4.124
C-N	acetyl radical, C[C]=O + CC(=O)OC1CC([NH])C(=O)O1	4.199
C-O	CC(=O)NC1CC([O])OC1=O + acetyl radical, C[C]=O	4.230
C-H	[CH2]C(=O)NC1CC(OC(C)=O)OC1=O + hydrogen atom, [H]	4.272
C-H	[CH2]C(=O)OC1CC(NC(C)=O)C(=O)O1 + hydrogen atom, [H]	4.303
C-H	CC(=O)NC1C[C](OC(C)=O)OC1=O + hydrogen atom, [H]	4.412
C-H	CC(=O)NC1[CH]C(OC(C)=O)OC1=O + hydrogen atom, [H]	4.467
N-H	CC(=O)[N]C1CC(OC(C)=O)OC1=O + hydrogen atom, [H]	4.684